# Reaction enthalpies from bond strengths, calculated (isolated molecules, 298.15 K, bond dissociation enthalpies in kJ/mol, machine-learned potential, ±2 kJ/mol)

COC1CCCC([N+](=O)[O-])N1 + Br → CBr + O=[N+]([O-])C1CCCC(O)N1
Broken: C-O in COC1CCCC([N+](=O)[O-])N1 361, Br-H in Br 365
Formed: C-Br in CBr 294, O-H in O=[N+]([O-])C1CCCC(O)N1 452
ΔH = 726 - 746 = -20 kJ/mol

COC1CCCCN1 + Cl → CCl + OC1CCCCN1
Broken: C-O in COC1CCCCN1 346, Cl-H in Cl 431
Formed: C-Cl in CCl 350, O-H in OC1CCCCN1 443
ΔH = 777 - 793 = -16 kJ/mol

CS(=O)(=O)C1CCCC(C(=O)O)N1 + [H][H] → O=CO + CS(=O)(=O)C1CCCCN1
Broken: C-C in CS(=O)(=O)C1CCCC(C(=O)O)N1 354, H-H in [H][H] 435
Formed: C-H in O=CO 412, C-H in CS(=O)(=O)C1CCCCN1 388
ΔH = 789 - 800 = -11 kJ/mol

CS(=O)(=O)C1CCCC(C=O)N1 + ClCl → CS(=O)(=O)C1CCCC(Cl)N1 + O=CCl
Broken: C-C in CS(=O)(=O)C1CCCC(C=O)N1 318, Cl-Cl in ClCl 242
Formed: C-Cl in CS(=O)(=O)C1CCCC(Cl)N1 346, C-Cl in O=CCl 347
ΔH = 560 - 693 = -133 kJ/mol